# Conformers, calculated (isolated molecules, atoms numbered as in the SMILES, hydrogens last, ±0.1 kcal/mol)

## CS(=O)(=O)[C@@H]1C[C@H](C=O)C(=O)O1

{"conformer": "1", "shape": "C1-S2-C5-C6 174°; C6-C7-C8-O9 34°", "energy_above_the_lowest_kcal_per_mol": 0.00}
{"conformer": "2", "shape": "C1-S2-C5-C6 65°; C6-C7-C8-O9 -1°", "energy_above_the_lowest_kcal_per_mol": 2.32}
{"conformer": "3", "shape": "C1-S2-C5-C6 -48°; C6-C7-C8-O9 27°", "energy_above_the_lowest_kcal_per_mol": 3.27}
{"conformer": "4", "shape": "C1-S2-C5-C6 125°; C6-C7-C8-O9 -119°", "energy_above_the_lowest_kcal_per_mol": 4.28}

## CS(=O)(=O)[C@@H]1C[C@@H](C=O)OC1=O

{"conformer": "1", "shape": "C1-S2-C5-C6 177°; C6-C7-C8-O9 -84°", "energy_above_the_lowest_kcal_per_mol": 0.00}
{"conformer": "2", "shape": "C1-S2-C5-C6 179°; C6-C7-C8-O9 90°", "energy_above_the_lowest_kcal_per_mol": 1.14}
{"conformer": "3", "shape": "C1-S2-C5-C6 177°; C6-C7-C8-O9 106°", "energy_above_the_lowest_kcal_per_mol": 1.41}
{"conformer": "4", "shape": "C1-S2-C5-C6 -73°; C6-C7-C8-O9 -31°", "energy_above_the_lowest_kcal_per_mol": 4.24}
{"conformer": "5", "shape": "C1-S2-C5-C6 84°; C6-C7-C8-O9 93°", "energy_above_the_lowest_kcal_per_mol": 4.54}